Computed deprotonation enthalpies (gas phase, 298.15 K, ±0.5 kcal/mol)

**Nc1cc(C2CC2)ccn1**

ion formed: atom, deprotonation enthalpy (kcal/mol)
[NH-]c1cc(C2CC2)ccn1: N, 363.4

**Nc1cc(C=O)ccn1**

[NH-]c1cc(C=O)ccn1: N, 352.6

**Nc1cc(F)ccn1**

[NH-]c1cc(F)ccn1: N, 357.5

**Nc1cc(S)ccn1**

Nc1cc([S-])ccn1: S, 334.2
[NH-]c1cc(S)ccn1: N, 358.0